# Computed electron affinities of radicals (isolated molecules, 298.15 K, ±0.5 kcal/mol)

radical,anion,electron affinity (kcal/mol)
CS(=O)(=O)[CH]OCC=O,CS(=O)(=O)[CH-]OCC=O,48.4
CS(=O)(=O)CO[CH]C=O,CS(=O)(=O)CO[CH-]C=O,50.8
CS(=O)(=O)[CH]OCBr,CS(=O)(=O)[CH-]OCBr,54.4
[CH2]S(=O)(=O)COCC=O,[CH2-]S(=O)(=O)COCC=O,59.4
[CH2]S(=O)(=O)COCBr,[CH2-]S(=O)(=O)COCBr,62.4